Calculated positions (Å) and forces (eV/Å, ±0.009), distorted molecules. Atoms in the order of the SMILES, hydrogens last

C[C@H]1CC[C@@H]1c1ccc(N)cc1

Energy above the relaxed shape: 6.030 eV

Positions:
C1 -2.228 2.199 0.209
C2 -1.705 1.155 -0.593
C3 -1.774 1.417 -2.212
C4 -0.470 0.449 -2.429
C5 -0.151 0.963 -0.809
C6 0.519 -0.111 -0.154
C7 0.089 -1.516 0.176
C8 0.698 -2.309 1.029
C9 1.881 -2.008 1.932
N10 2.390 -2.805 2.650
C11 2.421 -0.686 1.478
C12 1.644 0.266 0.641
H13 -3.236 2.360 0.163
H14 -1.696 2.083 1.227
H15 -1.448 3.163 -0.160
H16 -2.277 0.211 -0.450
H17 -2.738 0.902 -2.655
H18 -1.508 2.335 -2.473
H19 -0.500 -0.527 -2.399
H20 0.170 0.813 -3.179
H21 0.274 1.864 -0.952
H22 -0.791 -1.729 -0.458
H23 0.285 -3.339 1.035
H24 3.317 -2.575 2.850
H25 2.351 -3.780 2.289
H26 3.155 -0.290 2.292
H27 1.879 1.307 0.666

Forces:
C1 6.939 3.789 2.273
C2 0.616 -2.066 -5.055
C3 -2.159 -8.281 1.520
C4 -1.355 7.346 3.175
C5 -4.148 -4.405 -3.222
C6 3.489 -1.762 5.262
C7 -1.374 5.280 -3.970
C8 1.898 -3.046 2.998
C9 -7.459 11.978 -13.242
N10 4.701 -10.104 6.504
C11 -1.204 -0.080 2.927
C12 -0.105 -2.818 0.534
H13 -2.316 0.718 0.183
H14 -1.813 0.166 -0.775
H15 -2.914 -1.787 0.862
H16 0.846 0.204 0.057
H17 1.635 1.850 0.404
H18 0.568 3.967 -1.201
H19 -0.978 -4.941 -0.069
H20 1.049 0.389 -0.747
H21 1.963 2.913 0.344
H22 0.462 -0.978 0.811
H23 0.343 0.499 0.469
H24 1.658 0.145 0.992
H25 -0.141 0.833 0.944
H26 -0.851 -0.241 -1.938
H27 0.651 0.434 -0.041

Bond to hydrogen, length, relaxed length, force on H away from its neighbour:
C1–H13 1.022 1.091 2.390
C1–H14 1.154 1.091 -1.536
C1–H15 1.294 1.091 -3.334
C2–H16 1.113 1.093 -0.600
C3–H17 1.179 1.089 -2.296
C3–H18 0.991 1.090 4.145
C4–H19 0.977 1.090 4.964
C4–H20 1.051 1.088 1.307
C5–H21 1.006 1.094 3.388
C7–H22 1.105 1.083 -0.645
C8–H23 1.110 1.083 -0.588
N10–H24 0.976 1.006 1.813
N10–H25 1.040 1.005 -1.103
C11–H26 1.165 1.082 -1.972
C12–H27 1.067 1.083 0.566

CC(=O)C[C@H]1COCO1

Energy above the relaxed shape: 5.711 eV

Positions:
C1 -1.813 -0.387 -2.413
C2 -0.997 -0.643 -1.268
O3 -0.871 -1.874 -1.136
C4 -0.575 0.539 -0.419
C5 0.053 -0.102 0.931
C6 1.351 -0.553 0.694
O7 2.368 0.503 1.072
C8 1.462 0.868 2.167
O9 0.184 0.947 1.946
H10 -2.066 -0.933 -3.164
H11 -1.288 0.474 -3.048
H12 -2.747 0.351 -2.257
H13 -0.036 1.151 -0.688
H14 -1.687 0.833 0.032
H15 -0.534 -1.016 1.428
H16 1.655 -0.859 -0.371
H17 1.764 -1.480 1.203
H18 1.702 0.352 3.015
H19 1.914 1.872 2.519

Forces:
C1 -0.835 10.540 0.360
C2 -0.563 -3.015 -1.153
O3 1.428 1.613 1.941
C4 -12.336 -13.512 9.632
C5 -5.067 -0.060 0.475
C6 8.174 -3.711 -3.102
O7 -4.673 -0.927 0.637
C8 7.000 5.994 2.161
O9 -2.849 -0.895 -2.866
H10 -1.276 -4.934 -3.565
H11 -0.296 -1.236 1.153
H12 1.624 -1.782 0.420
H13 9.160 11.221 -5.441
H14 2.851 0.248 -1.535
H15 0.579 2.179 -1.536
H16 -1.114 0.799 1.116
H17 -1.240 0.998 0.184
H18 0.510 -2.821 1.939
H19 -1.075 -0.700 -0.817

Bond to hydrogen, length, relaxed length, force on H away from its neighbour:
C1–H10 0.962 1.085 5.917
C1–H11 1.192 1.090 -1.638
C1–H12 1.201 1.090 -2.304
C4–H13 0.859 1.093 15.451
C4–H14 1.235 1.093 -3.067
C5–H15 1.195 1.090 -2.591
C6–H16 1.149 1.084 -1.542
C6–H17 1.135 1.092 -1.183
C8–H18 1.021 1.098 3.155
C8–H19 1.156 1.085 -1.277